Isomers, computed (gas phase, 298.15 K)

C12H23N3 (±0.7 kcal/mol):

| isomer | relative enthalpy (kcal/mol) |
| --- | --- |
| C=C[C@H]1CNC[C@@H]1CCCN1CCCN1 | 39.4 |
| C1CN[C@H](NC[C@H]2NC[C@@H]3CCC[C@@H]32)C1 | 0.0 |
| C(=C/[C@H]1CCNC1)/NC[C@@H]1CCCCN1 | 12.4 |
| C1C[C@H]2CNCC[C@]23CCNC[C@H]3CN1 | 5.7 |

C14H19NO3S (±0.3 kcal/mol):

| isomer | relative enthalpy (kcal/mol) |
| --- | --- |
| O=Cc1ccccc1OC[C@H]1C[C@@H](O)NCC[C@@H]1S | 0.0 |
| O=Cc1ccccc1OC[C@H]1C[C@H](O)NCC[C@@H]1S | 1.5 |
| O=Cc1ccccc1OC[C@H]1C[C@@H](O)NCC[C@H]1S | 0.9 |